**Bond lengths and angles (computed, gas phase, atoms numbered as in the SMILES, hydrogens last)**

C=CC[C@@H](C=C)N/C=C/S

bond,length (Å)
C1=C2,1.333
C2-C3,1.497
C3-C4,1.533
C4-C5,1.498
C5=C6,1.331
C4-N7,1.458
N7-C8,1.382
C8=C9,1.342
C9-S10,1.760
C1-H11,1.082
C1-H12,1.080
C2-H13,1.085
C3-H14,1.092
C3-H15,1.091
C4-H16,1.099
C5-H17,1.085
C6-H18,1.082
C6-H19,1.080
N7-H20,1.010
C8-H21,1.083
C9-H22,1.083
S10-H23,1.340

angle,value (degrees)
C1-C2-C3,124.3
C2-C3-C4,112.2
C3-C4-C5,110.3
C3-C4-N7,108.2
C5-C4-N7,110.1
C4-C5-C6,124.0
C4-N7-C8,118.6
N7-C8-C9,125.3
C8-C9-S10,120.7

C=CC[C@@H](C=C)N/C=C/c1ccc(N)cc1

bond,length (Å)
C1=C2,1.333
C2-C3,1.495
C3-C4,1.546
C4-C5,1.503
C5=C6,1.331
C4-N7,1.445
N7-C8,1.386
C8=C9,1.345
C9-C10,1.466
C10:C11,1.398
C11:C12,1.388
C12:C13,1.394
C13-N14,1.401
C13:C15,1.396
C15:C16,1.387
C16:C10,1.400
C1-H17,1.081
C1-H18,1.083
C2-H19,1.085
C3-H20,1.093
C3-H21,1.090
C4-H22,1.094
C5-H23,1.085
C6-H24,1.080
C6-H25,1.080
N7-H26,1.009
C8-H27,1.083
C9-H28,1.083
C11-H29,1.083
C12-H30,1.083
N14-H31,1.007
N14-H32,1.007
C15-H33,1.083
C16-H34,1.082

angle,value (degrees)
C1-C2-C3,123.6
C2-C3-C4,112.1
C3-C4-C5,110.7
C3-C4-N7,112.6
C5-C4-N7,111.2
C4-C5-C6,125.9
C4-N7-C8,120.4
N7-C8-C9,127.6
C8-C9-C10,123.8
C9-C10-C11,119.8
C9-C10-C16,123.2
C11-C10-C16,117.0
C10-C11-C12,121.8
C11-C12-C13,120.5